Isomers (calculated, gas phase, 298.15 K):

C15H21N3O2 (±0.3 kcal/mol)

isomer: enthalpy above the lowest of these (kcal/mol)
O=C(Nc1cccnc1)N[C@H]1CC[C@@H]2CCOC[C@H]2C1: 0.0
O=C(Nc1cccnc1)N[C@H]1CC[C@H]2CCOC[C@@H]2C1: 1.2
O=C(Nc1cccnc1)N[C@H]1CC[C@@H]2CCOC[C@@H]2C1: 4.0
O=C(Nc1cccnc1)N[C@H]1CC[C@H]2CCOC[C@H]2C1: 4.7

C14H24ClN4O2PS2 (±0.3 kcal/mol)

C[P@](C[N+](=O)[O-])[C@H]1c2ncn(CN)c2CCS[C@@]1(S)C(C)(C)CCl: 0.0
C[P@](C[N+](=O)[O-])[C@@H]1c2ncn(CN)c2CCS[C@]1(S)C(C)(C)CCl: 1.3
C[P@](C[N+](=O)[O-])[C@@H]1c2ncn(CN)c2CCS[C@@]1(S)C(C)(C)CCl: 2.0
C[P@](C[N+](=O)[O-])[C@H]1c2ncn(CN)c2CCS[C@]1(S)C(C)(C)CCl: 4.7

C6H10ClN (±0.18 kcal/mol)

C=CCN/C=C\CCl: 0.0
C=CCN/C=C/CCl: 0.5

C6H6BrClF4OS (±0.2 kcal/mol)

FC(F)(F)[C@]1(F)CCO[C@@](Cl)(Br)SC1: 0.0
FC(F)(F)[C@]1(F)CCO[C@](Cl)(Br)SC1: 0.3

C8H15NO (±0.5 kcal/mol)

C=C[C@H](C)CCNC(C)=O: 0.0
CC(=O)CCC(=N)C(C)C: 0.4
C=C[C@H](N)O/C=C/C(C)C: 30.9
C=CCOC/C=C/N(C)C: 48.8

C9H12O2 (±0.2 kcal/mol)

O=C[C@H]1CC[C@@H](C2CC2)C1=O: 0.0
O=C[C@H]1CC[C@H](C2CC2)C1=O: 0.2